**Computed geometry (gas phase, Å, at the energy minimum)**

C#C[C@@H]1C[C@H]2NCS[C@H]2C1, C8H11NS:

Rotational constants (GHz): 2.378, 0.797, 0.714

21
C#C[C@@H]1C[C@H]2NCS[C@H]2C1
C 2.18 0.89 -0.72
N 1.43 0.29 -1.79
S 2.37 -0.39 0.60
H 3.16 1.21 -1.05
H 0.01 -1.21 -1.94
C -2.12 0.65 1.40
H -1.76 -0.01 -1.10
C -0.82 0.40 -0.74
H 1.64 1.74 -0.32
H -1.10 -1.78 0.87
H 1.07 -2.27 -0.09
H -0.09 1.07 1.19
C -3.20 0.88 1.88
H 2.05 -0.35 -2.29
H -4.15 1.08 2.31
H 0.00 -1.19 2.13
C -0.31 -1.06 1.09
C 0.83 -1.23 0.09
C -0.82 0.35 0.80
C 0.35 -0.49 -1.20
H -0.73 1.41 -1.13

C#C[C@H]1C[C@H]2SC[C@@H](C=C)[C@H]2[C@@]1(N)CNc1n[nH]nc1CC, C16H23N5S:

Rotational constants (GHz): 0.401, 0.195, 0.154

45
C#C[C@H]1C[C@H]2SC[C@@H](C=C)[C@H]2[C@@]1(N)CNc1n[nH]nc1CC
H -1.53 3.46 -3.17
H -4.45 0.71 -0.43
H 0.66 -0.58 -3.06
C -2.65 -3.13 2.74
H -0.95 1.31 -2.21
H -0.30 1.26 1.48
H -0.60 1.92 0.03
C -0.17 1.96 -2.60
H -3.55 -1.36 3.60
H 0.98 -1.39 -0.68
N -0.66 -1.17 0.57
H 4.25 -0.17 0.58
N -2.52 0.01 -0.36
N -3.76 0.20 0.10
H -2.49 -3.64 3.69
C -0.50 3.14 -3.12
N -4.03 -0.30 1.29
C 1.01 0.66 0.04
C 3.14 0.52 -1.20
H -3.57 -3.49 2.31
S 3.04 -0.53 -2.69
C 2.17 0.33 1.01
C 1.59 -1.21 3.12
H -1.83 -3.39 2.07
H 2.50 1.30 1.40
H 0.25 3.81 -3.52
H 3.98 1.19 -1.33
H 1.39 -1.82 3.96
H -1.81 -1.27 3.44
C 3.26 -0.27 0.12
H 3.08 -1.33 -0.04
C 0.26 -0.62 -0.41
C -2.72 -1.61 2.95
C 1.82 1.31 -1.10
H 1.50 0.30 -4.34
C -2.89 -0.88 1.66
H -0.26 -1.38 1.47
H 2.05 2.32 -0.73
C -1.95 -0.69 0.62
N 0.15 1.66 0.66
H 1.88 2.20 -3.01
H -0.33 -0.40 -1.29
C 1.45 0.14 -3.26
C 1.83 -0.51 2.16
C 1.25 1.46 -2.52

C#C[C@H]1C[C@H]2SC[C@@H](C=C)[C@@H]2[C@@]1(N)CNc1n[nH]nc1CC, C16H23N5S:

Rotational constants (GHz): 0.336, 0.195, 0.166

45
C#C[C@H]1C[C@H]2SC[C@@H](C=C)[C@@H]2[C@@]1(N)CNc1n[nH]nc1CC
H -1.42 3.73 -2.76
C -0.74 3.35 -2.04
H 2.97 1.47 -1.72
C 1.46 1.66 1.93
C 0.04 2.95 -1.22
H 3.35 -0.14 1.62
H 1.02 -0.85 -1.38
H 0.53 3.63 1.59
H -1.32 0.87 -1.41
N 2.89 1.02 -0.81
H -5.53 -1.38 -0.25
H 4.42 -2.04 0.63
N -0.77 0.13 -1.01
C 1.86 -0.65 3.11
H -6.04 -0.11 -1.37
C -5.29 -0.88 -1.19
C -3.90 -0.27 -1.13
N -3.05 -2.56 -0.66
C 1.38 0.44 1.04
S 1.21 1.01 3.59
C 2.34 -0.57 1.64
C -1.43 -1.07 -0.86
H 0.76 0.59 -2.37
H -3.86 0.49 -0.34
H -5.36 -1.62 -1.98
C 0.64 0.17 -1.37
C 3.45 -2.50 0.52
C 0.99 2.47 -0.22
C -2.83 -1.27 -0.89
N -0.82 -2.22 -0.61
H 1.89 3.09 -0.30
H -3.69 0.26 -2.06
C 1.49 0.98 -0.39
C 0.49 2.60 1.24
H -1.70 -4.05 -0.33
H 3.41 -3.47 0.04
H 0.36 0.04 1.14
H 1.06 -1.38 3.20
H 2.67 -0.94 3.78
H 1.38 -2.38 0.85
H 3.24 0.07 -0.92
C 2.35 -1.90 0.98
H 2.46 2.08 1.86
N -1.84 -3.07 -0.50
H -0.53 2.23 1.33